Reaction enthalpies from bond strengths (computed, gas phase, 298.15 K, bond dissociation enthalpies in kJ/mol, ±2 kJ/mol):

CP(C)NC(=S)NCO + chlorine (ClCl) → hydrogen chloride (Cl) + CP(C)NC(=S)NC(O)Cl
Broken: H-C in CP(C)NC(=S)NCO 393, Cl-Cl in chlorine (ClCl) 242
Formed: H-Cl in hydrogen chloride (Cl) 431, C-Cl in CP(C)NC(=S)NC(O)Cl 329
ΔH = 635 - 760 = -125 kJ/mol

CS(=O)(=O)NC(N)=S + hydrogen fluoride (F) → CS(=O)(=O)NF + NC=S
Broken: N-C in CS(=O)(=O)NC(N)=S 384, F-H in hydrogen fluoride (F) 570
Formed: N-F in CS(=O)(=O)NF 271, C-H in NC=S 386
ΔH = 954 - 657 = 297 kJ/mol